Computed isomers of C9H11NO2 (isolated molecules, 298.15 K, ±2 kJ/mol)

isomer: enthalpy above the lowest of these (kJ/mol)
CCNc1cccc(C(=O)O)c1: 0
COC(=O)CNc1ccccc1: 59
COCNc1cccc(C=O)c1: 133